Geometry (calculated, isolated molecules, Å, at the energy minimum):

**CC#CC[S@@](C)=O, C5H8OS**

15
C5H8OS
C 0.912 1.150 -0.362
C 0.802 -1.493 -0.120
H -1.576 0.312 0.708
O -0.546 3.277 -0.943
H 1.501 -3.311 0.678
H -1.167 1.929 1.383
C -1.610 1.387 0.549
H 1.622 1.471 -1.124
H 1.141 1.669 0.570
S -0.695 1.804 -0.938
H -2.633 1.717 0.390
H 0.873 -3.420 -0.967
H -0.238 -3.253 0.393
C 0.730 -2.946 0.002
C 0.885 -0.293 -0.218

Rotational constants (GHz): 5.844, 0.996, 0.912

**CC(=O)CC[S@@](C)=O, C5H10O2S**

18
C5H10O2S
C 0.411 0.963 -0.253
H -2.849 0.829 -1.457
H -0.278 -1.797 1.783
O 2.535 -1.153 -0.276
H 0.556 2.018 -0.496
H -1.524 1.898 -1.992
S 1.862 -1.021 1.042
O -1.684 0.369 0.734
C -1.082 0.713 -0.260
H -1.421 0.173 -2.291
C 1.092 0.621 1.058
H 1.929 1.290 1.252
H -0.130 -1.818 -0.000
H 0.880 0.408 -1.073
H 0.704 -3.054 0.969
C -1.775 0.921 -1.580
C 0.375 -2.019 0.942
H 0.401 0.659 1.900

Rotational constants (GHz): 3.102, 1.026, 0.964

**C[S@@](=O)CBr, C2H5BrOS**

10
C2H5BrOS
H 1.020 2.049 0.050
H -0.639 -1.352 0.985
H -0.292 -2.249 -0.518
C -0.495 -1.271 -0.090
H -1.356 -0.819 -0.579
O 0.911 0.025 -1.895
Br 0.263 1.130 2.237
C 0.320 1.264 0.315
S 0.943 -0.257 -0.442
H -0.675 1.480 -0.064

Rotational constants (GHz): 6.719, 1.175, 1.063

**C[S@@](=O)CC(F)(F)F, C3H5F3OS**

13
C3H5F3OS
F -0.462 2.144 -1.145
F -1.830 0.776 -0.199
F -1.499 0.667 -2.323
H -0.148 -1.115 -0.942
C -0.893 0.881 -1.151
H 0.930 0.017 -1.785
H -0.078 -1.573 1.427
S 1.272 0.163 0.522
O 2.375 -0.807 0.350
C 0.153 -0.553 1.726
H 0.692 -0.554 2.670
H -0.746 0.053 1.805
C 0.235 -0.097 -0.956

Rotational constants (GHz): 3.262, 1.059, 0.966

**C[S@@](=O)CC(F)F, C3H6F2OS**

13
C3H6F2OS
H -0.099 -0.696 1.111
H -1.664 2.508 0.001
H 2.243 -0.788 0.125
C -1.524 1.442 0.161
S 0.093 1.037 -0.501
O 1.098 1.697 0.364
F 1.546 -1.446 -1.619
H -2.287 0.882 -0.377
F 1.404 -2.593 0.237
C 0.065 -0.692 0.033
H -1.541 1.217 1.225
C 1.392 -1.335 -0.275
H -0.728 -1.231 -0.485

Rotational constants (GHz): 4.333, 1.195, 1.134